**Calculated isomers (isolated molecules, 298.15 K)**

C7H7NO4 (±2 kJ/mol)

| isomer | enthalpy above the lowest of these (kJ/mol) |
| --- | --- |
| O=[N+]([O-])COc1ccccc1O | 310.9 |
| COC(=O)O/N=C\c1ccco1 | 226.7 |
| COC(=O)c1cc(C(C)=O)on1 | 157.6 |
| COC(=O)c1cc(C(C)=O)no1 | 155.0 |
| CC(=O)Oc1cc(C(C)=O)on1 | 149.7 |
| CC(=O)Oc1cc(C(C)=O)no1 | 143.5 |
| CC(=O)Cc1cc(C(=O)O)no1 | 110.1 |
| COC(=O)c1nc(C(C)=O)co1 | 59.4 |
| COC(=O)c1coc(C(C)=O)n1 | 54.0 |
| CC(=O)Oc1coc(C(C)=O)n1 | 46.5 |
| CC(=O)Oc1nc(C(C)=O)co1 | 40.2 |
| COC(=O)c1occc1C(N)=O | 0.0 |

C10H19NS (±2 kJ/mol)

| isomer | enthalpy above the lowest of these (kJ/mol) |
| --- | --- |
| C1CCC[C@@H]2SCNC[C@@H]2CC1 | 59.6 |
| C1CC[C@@H]2CCSCC[C@H]2NC1 | 53.0 |
| C1CC[C@@H]2CCSC[C@H]2CNC1 | 52.7 |
| C1CCC[C@@H]2NCSC[C@H]2CC1 | 48.0 |
| CN[C@@H]1CCC[C@H]2CCCS[C@@H]21 | 4.3 |
| CS[C@@H]1CC[C@H]2NCCC[C@@H]2C1 | 0.0 |

C14H25F3N4O3 (±1.4 kJ/mol)

| isomer | enthalpy above the lowest of these (kJ/mol) |
| --- | --- |
| N[C@@H]1CCN[C@@H](/C=N\O)C[C@@H]1OCO[C@H]1CCNC[C@H]1C(F)(F)F | 25.3 |
| N[C@@H]1CCN[C@@H](/C=N\O)C[C@H]1OCO[C@@H]1CCNC[C@@H]1C(F)(F)F | 23.5 |
| N[C@@H]1CCN[C@@H](/C=N\O)C[C@@H]1OCO[C@@H]1CCNC[C@@H]1C(F)(F)F | 8.5 |
| N[C@@H]1CCN[C@@H](/C=N/O)C[C@H]1OCO[C@H]1CCNC[C@@H]1C(F)(F)F | 0.0 |

C8H15N7O (±3 kJ/mol)

| isomer | enthalpy above the lowest of these (kJ/mol) |
| --- | --- |
| CN(C)[C@@H]1CCCN[C@@H]1/N=N/c1nnon1 | 478.6 |
| O=C(Nc1nnn[nH]1)N[C@@H]1CCCCCN1 | 67.5 |
| NCCNCc1ncnc(NC(=O)CN)n1 | 0.0 |